Geometry, computed (isolated molecules, Å, at the energy minimum)

**NC(=S)Cc1ccco1, C6H7NOS**

Rotational constants (GHz): 3.926, 0.743, 0.676

16
C6H7NOS
H -1.9203 -0.1568 1.6793
H -0.2488 -3.0119 -1.1044
N 1.0008 1.3814 -1.5065
S 0.7648 3.5239 -0.0011
H 0.4025 1.3976 1.7261
O 0.4347 -1.2194 -0.3197
H 1.0550 2.0038 -2.2925
H 0.9998 0.3861 -1.6509
C -0.5026 -2.2039 -0.4445
C -1.5769 -1.9345 0.3310
C 0.7753 0.8902 0.8428
H -2.4577 -2.5429 0.4290
H 1.7996 0.5694 1.0498
C -1.2953 -0.6904 0.9856
C 0.8387 1.9065 -0.2854
C -0.0694 -0.2990 0.5613

**C#CCC(=S)OCC(=C)C, C8H10OS**

Rotational constants (GHz): 1.392, 0.764, 0.537

20
C8H10OS
H 1.3150 -1.0252 -1.5648
H -0.3473 -3.9065 -0.0314
O 0.6280 0.2978 -0.1298
C -1.0469 2.8944 1.7983
C 0.3700 -0.7141 -1.1229
H -1.9844 3.1108 2.2464
C 0.0194 2.6555 1.2923
C 1.3065 2.3729 0.6605
H -2.3332 -1.0708 -0.4581
H -0.2448 -0.2638 -1.9048
H -1.4516 -0.7434 1.0218
C -0.3354 -1.8387 -0.4365
C 0.1683 -3.0722 -0.4856
H -2.0669 -2.3752 0.7086
C -1.6207 -1.4953 0.2513
H 1.1046 -3.2761 -0.9864
H 1.7765 3.2926 0.3249
S 1.6164 1.8229 -2.0417
H 1.9668 1.8904 1.3841
C 1.1599 1.4442 -0.5262

**C#CCC(=S)OCC(=O)O, C6H6O3S**

Rotational constants (GHz): 2.169, 0.660, 0.583

16
C6H6O3S
C -0.6120 1.4488 0.1407
O -0.8102 3.2101 -1.3856
H -0.1007 -3.0928 3.4429
H -1.5282 1.6614 0.6863
C 0.4141 -2.3926 1.3510
O -0.4165 0.0534 0.2381
H -0.9531 3.4283 -2.3152
S 2.0621 0.4405 -0.5847
H 0.0264 -2.3082 -0.7082
C 0.7799 -0.4309 -0.1025
C 0.1423 -2.7628 2.4639
O -0.9360 1.1300 -2.2317
H 1.7409 -2.3139 -0.2806
H 0.2190 1.9972 0.5794
C -0.7919 1.8693 -1.3011
C 0.7638 -1.9376 0.0073

**C#CCCC(=S)OCBr, C6H7BrOS**

Rotational constants (GHz): 1.495, 0.449, 0.385

16
C6H7BrOS
H -0.1922 -0.1690 3.4571
H 1.2672 -1.2146 3.1935
C 0.3247 -0.8600 2.8009
C 0.4860 0.3677 -3.8147
C 0.1143 0.0985 -2.7007
C -0.3165 -0.1878 -1.3359
Br -0.8239 -2.4135 2.6139
H -1.4025 -0.2799 -1.3045
H 0.8073 0.5944 -4.8006
C 0.1219 0.9255 -0.3690
C -0.3015 0.5776 1.0250
O 0.5962 -0.2839 1.5545
H 1.2067 1.0234 -0.4004
H -0.3345 1.8664 -0.6600
H 0.1017 -1.1408 -1.0110
S -1.6547 1.0960 1.7519

**C#CCCC(=S)OCO, C6H8O2S**

Rotational constants (GHz): 2.119, 0.866, 0.797

17
C6H8O2S
H -3.2962 0.0885 0.4459
S -1.5325 -1.6483 0.5501
C 2.0473 -0.5264 -0.8518
H 0.7256 0.2479 2.1939
H 2.8521 0.1839 0.9467
O -3.1444 1.0108 0.2037
H 1.0295 -1.3811 1.5800
C 0.8024 -0.3598 1.2895
C 1.9104 0.2162 0.3992
H -2.0601 0.2388 -1.3679
C -2.0394 1.0234 -0.6116
C 2.1177 -1.1591 -1.8748
H 1.6977 1.2609 0.1775
O -0.8065 0.8557 0.1257
H -1.9495 2.0091 -1.0513
H 2.1903 -1.7141 -2.7768
C -0.5443 -0.3466 0.6222